Conformers, computed (gas phase, atoms numbered as in the SMILES, hydrogens last, from a machine-learned potential, ±0.4 kJ/mol)

C[Si](C)(CNN)[C@@](Cl)(Nc1nnc[nH]1)[C@H](Cl)C(=O)OCO

{"conformer": "1", "shape": "C1-Si2-C4-N5 105°; Si2-C4-N5-N6 177°; C4-N5-N6-H31 -30°; C1-Si2-C7-Cl8 -30°; Si2-C7-N9-C10 -42°; hydrogen bond N9-H···O18 1.94 Å", "energy_above_the_lowest_kj_per_mol": 0.00}
{"conformer": "2", "shape": "C1-Si2-C4-N5 173°; Si2-C4-N5-N6 157°; C4-N5-N6-H31 120°; C1-Si2-C7-Cl8 48°; Si2-C7-N9-C10 -136°; hydrogen bond O21-H···O18 2.24 Å", "energy_above_the_lowest_kj_per_mol": 2.86}
{"conformer": "3", "shape": "C1-Si2-C4-N5 -151°; Si2-C4-N5-N6 -58°; C4-N5-N6-H31 168°; C1-Si2-C7-Cl8 -50°; Si2-C7-N9-C10 -172°; hydrogen bond O21-H···O18 2.24 Å", "energy_above_the_lowest_kj_per_mol": 10.32}
{"conformer": "4", "shape": "C1-Si2-C4-N5 38°; Si2-C4-N5-N6 57°; C4-N5-N6-H31 79°; C1-Si2-C7-Cl8 -161°; Si2-C7-N9-C10 -175°; hydrogen bond O21-H···N12 2.12 Å", "energy_above_the_lowest_kj_per_mol": 12.48}
{"conformer": "5", "shape": "C1-Si2-C4-N5 -171°; Si2-C4-N5-N6 -13°; C4-N5-N6-H31 -132°; C1-Si2-C7-Cl8 41°; Si2-C7-N9-C10 -175°; hydrogen bond N6-H···O21 2.27 Å", "energy_above_the_lowest_kj_per_mol": 17.94}

CP(C)N1C=CCC1

{"conformer": "1", "shape": "C1-P2-N4-C5 -154°", "energy_above_the_lowest_kj_per_mol": 0.00}
{"conformer": "2", "shape": "C1-P2-N4-C5 42°", "energy_above_the_lowest_kj_per_mol": 4.33}
{"conformer": "3", "shape": "C1-P2-N4-C5 -65°", "energy_above_the_lowest_kj_per_mol": 14.05}